Electron affinities of radicals (computed, gas phase, 298.15 K, from a machine-learned potential, ±0.02 eV)

radical: anion | electron affinity (eV)
CCc1ccc([O])[nH]1: CCc1ccc([O-])[nH]1 | 1.315
CN(C)C1=CC=C[N]1: CN(C)c1ccc[n-]1 | 1.487
COC1=CC=C(C)[N]1: COc1ccc(C)[n-]1 | 1.592
CCC1=CC=C(O)[N]1: CCc1ccc(O)[n-]1 | 1.726
CCC1=CC=C[N]1: CCc1ccc[n-]1 | 2.051